**Reaction thermochemistry (computed, gas phase, 298.15 K, from a machine-learned potential, ±0.8 kcal/mol)**

| reaction | reaction enthalpy (kcal/mol) | ΔG (kcal/mol) |
| --- | --- | --- |
| CC(=O)c1cnc([N+](=O)[O-])c(C2CC2)c1 + water (O) = CC(=O)c1cncc(C2CC2)c1 + nitric acid (O[N+](=O)[O-]) | 26.1 | 25.0 |
| COC(C)(O)c1cncc(C2CC2)c1 = CC(=O)c1cncc(C2CC2)c1 + methanol (CO) | 6.0 | -7.2 |
| O=C(CCl)c1cncc(C2CC2)c1 + hydrogen chloride (Cl) = CC(=O)c1cncc(C2CC2)c1 + chlorine (ClCl) | 23.7 | 22.9 |
| CC(=O)c1cncc(C(C)C)c1 = CC(=O)c1cncc(C2CC2)c1 + hydrogen ([H][H]) | 36.5 | 28.6 |